**Computed conformers (gas phase, atoms numbered as in the SMILES, hydrogens last, machine-learned potential, ±0.4 kJ/mol)**

CC(=O)Nc1cccc(CB(O)O)c1:

| conformer | shape | ΔE (kJ/mol) |
| --- | --- | --- |
| 1 | C1-C2-N4-C5 171°; C2-N4-C5-C6 -135°; C8-C9-C10-B11 112°; C9-C10-B11-O12 27°; C10-B11-O12-H24 -1° | 0.0 |
| 2 | C1-C2-N4-C5 178°; C2-N4-C5-C6 -177°; C8-C9-C10-B11 -80°; C9-C10-B11-O12 -173°; C10-B11-O12-H24 2° | 10.9 |
| 3 | C1-C2-N4-C5 -177°; C2-N4-C5-C6 178°; C8-C9-C10-B11 96°; C9-C10-B11-O12 -172°; C10-B11-O12-H24 1° | 11.2 |
| 4 | C1-C2-N4-C5 179°; C2-N4-C5-C6 178°; C8-C9-C10-B11 -101°; C9-C10-B11-O12 168°; C10-B11-O12-H24 0° | 11.5 |
| 5 | C1-C2-N4-C5 177°; C2-N4-C5-C6 -169°; C8-C9-C10-B11 110°; C9-C10-B11-O12 95°; C10-B11-O12-H24 -175° | 24.1 |

FC/N=C/C=C/[C@@H]1CO1:

| conformer | shape | ΔE (kJ/mol) |
| --- | --- | --- |
| 1 | F1-C2-N3-C4 -1°; N3-C4-C5-C6 -179°; C5-C6-C7-C8 -150° | 0.0 |
| 2 | F1-C2-N3-C4 0°; N3-C4-C5-C6 179°; C5-C6-C7-C8 68° | 2.7 |
| 3 | F1-C2-N3-C4 0°; N3-C4-C5-C6 180°; C5-C6-C7-C8 -38° | 10.2 |
| 4 | F1-C2-N3-C4 0°; N3-C4-C5-C6 3°; C5-C6-C7-C8 69° | 11.9 |